Interaction energies of N#CC=O and CCO, C···O (calculated, gas phase, molecules kept rigid in the shapes that they have in contact, zero with the same shapes far apart, from a machine-learned potential, ±0.4 kJ/mol)

| distance (Å) | interaction energy (kJ/mol) |
| --- | --- |
| 2.24 | -13.6 |
| 2.44 | -25.1 |
| 2.64 | -27.7 |
| 2.84 | -26.2 |
| 3.04 | -23.1 |
| 3.34 | -18.0 |
| 3.64 | -13.6 |
| 4.14 | -8.6 |
| 4.64 | -5.6 |
| 5.64 | -2.7 |
| 6.64 | -1.5 |
| 8.64 | -0.6 |